Calculated isomers (gas phase, 298.15 K, ±0.7 kcal/mol)

C13H16O2

| isomer | relative enthalpy (kcal/mol) |
| --- | --- |
| OCC[C@H]1CCC=C1Oc1ccccc1 | 0.0 |
| COC1=CCC[C@H]1c1ccc(OC)cc1 | 8.0 |
| CO/C(=C/c1ccc(OC)cc1)C1CC1 | 30.1 |
| COC/C=C(\Oc1ccccc1)C1CC1 | 33.8 |

C12H14F3NSi

| isomer | relative enthalpy (kcal/mol) |
| --- | --- |
| C=C[C@H](N/C=C/[SiH3])c1ccc(C(F)(F)F)cc1 | 0.0 |
| C=C[C@H]([SiH3])N/C=C/c1ccc(C(F)(F)F)cc1 | 2.4 |